A relaxed molecule: calculated positions (Å); atoms in no particular order

25
C8H14O3
O -3.273 1.887 -0.677
H 1.644 1.222 0.798
H 3.834 -1.415 -0.994
O -0.853 1.773 0.768
C 0.194 -0.343 0.631
C 1.589 0.212 0.401
H 2.785 0.813 -1.343
O -4.538 0.066 -0.401
H 2.430 -1.501 1.611
H -2.294 -1.085 -0.285
H 0.018 -0.457 1.705
H -2.475 -0.292 1.273
H -1.523 2.337 0.367
H 1.335 -0.075 -1.835
C -0.899 0.542 0.067
C 2.831 -1.254 -0.606
H -5.192 0.691 -0.739
H 2.240 -2.150 -0.787
C -3.373 0.734 -0.333
C 2.090 0.027 -1.055
C 2.701 -0.765 0.854
C -2.263 -0.115 0.215
H -0.711 0.719 -0.999
H 0.112 -1.337 0.181
H 3.593 -0.234 1.182

Bonds of each atom but hydrogen, with their lengths:
O1: C19 1.207
O4: H13 0.963, C15 1.417
C5: C6 1.519, H11 1.094, C15 1.515, H24 1.094
C6: H2 1.087, C5 1.519, C20 1.551, C21 1.548
O8: H17 0.966, C19 1.345
C15: O4 1.417, C5 1.515, C22 1.521, H23 1.097
C16: H3 1.087, H18 1.089, C20 1.546, C21 1.545
C19: O1 1.207, O8 1.345, C22 1.501
C20: C6 1.551, H7 1.088, H14 1.090, C16 1.546
C21: C6 1.548, H9 1.090, C16 1.545, H25 1.089
C22: H10 1.092, H12 1.093, C15 1.521, C19 1.501

Double bond: O1=C19

SMILES: O=C(O)C[C@@H](O)CC1CCC1

Atoms in the order of the SMILES: O1, C19, O8, C22, C15, O4, C5, C6, C20, C16, C21